Calculated bond dissociation enthalpies of CC(C)(C)C#Cc1ccccc1 (isolated molecules, 298.15 K, from a machine-learned potential, ±0.02 eV)

bond	radicals formed	bond dissociation enthalpy (eV)
C-C	[CH3] + C[C](C)C#Cc1ccccc1	3.204
C-C	C[C](C)C + [C]#Cc1ccccc1	5.191
C-C	[C]#CC(C)(C)C + [c]1ccccc1	6.044
C-H	[CH2]C(C)(C)C#Cc1ccccc1 + [H]	4.467
C-H	CC(C)(C)C#Cc1[c]cccc1 + [H]	4.931
C-H	CC(C)(C)C#Cc1c[c]ccc1 + [H]	4.885
C-H	CC(C)(C)C#Cc1cc[c]cc1 + [H]	4.896